Calculated positions (Å), relaxed molecules. Atoms in the order of the SMILES, hydrogens last

COCC[C@H](C)OC(=O)CC(F)(F)F

atom x y z
C1 0.642 2.793 1.530
O2 1.289 1.598 1.158
C3 1.368 1.466 -0.245
C4 1.954 0.106 -0.560
C5 1.130 -1.036 -0.004
C6 1.718 -2.394 -0.313
O7 -0.177 -0.922 -0.630
C8 -1.204 -1.438 0.048
O9 -1.124 -2.036 1.088
C10 -2.511 -1.168 -0.668
C11 -3.074 0.189 -0.327
F12 -2.266 1.185 -0.712
F13 -4.248 0.373 -0.943
F14 -3.280 0.331 0.983
H15 0.610 2.822 2.615
H16 1.188 3.668 1.163
H17 -0.378 2.826 1.137
H18 0.371 1.563 -0.687
H19 2.001 2.257 -0.663
H20 2.044 -0.004 -1.643
H21 2.956 0.038 -0.135
H22 0.988 -0.910 1.067
H23 1.079 -3.184 0.075
H24 2.697 -2.485 0.156
H25 1.835 -2.521 -1.388
H26 -3.237 -1.911 -0.355
H27 -2.371 -1.205 -1.745

Bonds of each atom but hydrogen, with their lengths:
C1: O2 1.409, H15 1.086, H16 1.095, H17 1.094
O2: C1 1.409, C3 1.411
C3: O2 1.411, C4 1.514, H18 1.095, H19 1.096
C4: C3 1.514, C5 1.514, H20 1.092, H21 1.091
C5: C4 1.514, C6 1.512, O7 1.454, H22 1.088
C6: C5 1.512, H23 1.088, H24 1.089, H25 1.089
O7: C5 1.454, C8 1.334
C8: O7 1.334, O9 1.202, C10 1.515
O9: C8 1.202
C10: C8 1.515, C11 1.508, H26 1.085, H27 1.087
C11: C10 1.508, F12 1.339, F13 1.339, F14 1.334
F12: C11 1.339
F13: C11 1.339
F14: C11 1.334

Double bond: C8=O9

C5 [C@H]: H22, C6, O7 anticlockwise seen from C4

CC(C)CC(=O)C(=O)Cc1ccc(Cl)cc1

atom x y z
C1 1.430 -0.771 3.135
C2 1.022 -0.368 1.724
C3 0.561 -1.579 0.923
C4 2.198 0.344 1.036
C5 1.806 0.870 -0.311
O6 2.224 0.452 -1.369
C7 0.799 2.035 -0.329
O8 0.720 2.778 0.622
C9 -0.058 2.147 -1.566
C10 -1.007 0.973 -1.584
C11 -2.036 0.901 -0.644
C12 -2.888 -0.194 -0.602
C13 -2.705 -1.228 -1.512
Cl14 -3.761 -2.598 -1.467
C15 -1.686 -1.181 -2.453
C16 -0.837 -0.080 -2.479
H17 1.726 0.098 3.723
H18 2.271 -1.465 3.105
H19 0.606 -1.265 3.648
H20 0.194 0.342 1.797
H21 1.379 -2.294 0.810
H22 -0.260 -2.084 1.432
H23 0.215 -1.306 -0.075
H24 2.513 1.186 1.654
H25 3.032 -0.344 0.901
H26 -0.594 3.092 -1.518
H27 0.579 2.124 -2.448
H28 -2.170 1.708 0.065
H29 -3.686 -0.251 0.123
H30 -1.558 -1.997 -3.148
H31 -0.027 -0.048 -3.194

Bonds of each atom but hydrogen, with their lengths:
C1: C2 1.523, H17 1.090, H18 1.091, H19 1.089
C2: C1 1.523, C3 1.523, C4 1.537, H20 1.093
C3: C2 1.523, H21 1.092, H22 1.090, H23 1.091
C4: C2 1.537, C5 1.498, H24 1.091, H25 1.090
C5: C4 1.498, O6 1.212, C7 1.540
O6: C5 1.212
C7: C5 1.540, O8 1.209, C9 1.509
O8: C7 1.209
C9: C7 1.509, C10 1.510, H26 1.087, H27 1.088
C10: C9 1.510, C11 1.396, C16 1.392
C11: C10 1.396, C12 1.388, H28 1.083
C12: C11 1.388, C13 1.390, H29 1.080
C13: C12 1.390, Cl14 1.730, C15 1.388
Cl14: C13 1.730
C15: C13 1.388, C16 1.391, H30 1.079
C16: C10 1.392, C15 1.391, H31 1.081

Double bonds: C5=O6, C7=O8
Aromatic bonds: C10:C11, C10:C16, C11:C12, C12:C13, C13:C15, C15:C16

CC(C)(C)CC(=O)SCC(F)F

atom x y z
C1 1.352 -0.724 -0.955
C2 0.847 -1.390 0.323
C3 1.592 -0.826 1.529
C4 1.091 -2.895 0.239
C5 -0.675 -1.184 0.473
C6 -1.103 0.262 0.447
O7 -0.871 1.060 1.323
S8 -1.990 0.703 -1.031
C9 -2.282 2.438 -0.665
C10 -1.072 3.294 -0.940
F11 -0.782 3.286 -2.266
F12 -1.362 4.578 -0.605
H13 1.235 0.360 -0.917
H14 2.412 -0.940 -1.091
H15 0.815 -1.089 -1.831
H16 2.662 -1.013 1.422
H17 1.256 -1.303 2.451
H18 1.437 0.246 1.633
H19 0.728 -3.400 1.135
H20 2.158 -3.099 0.146
H21 0.585 -3.328 -0.625
H22 -1.191 -1.723 -0.324
H23 -1.001 -1.596 1.430
H24 -3.104 2.774 -1.294
H25 -2.551 2.529 0.384
H26 -0.186 2.985 -0.390

Bonds of each atom but hydrogen, with their lengths:
C1: C2 1.527, H13 1.091, H14 1.090, H15 1.090
C2: C1 1.527, C3 1.526, C4 1.527, C5 1.543
C3: C2 1.526, H16 1.091, H17 1.091, H18 1.088
C4: C2 1.527, H19 1.091, H20 1.090, H21 1.091
C5: C2 1.543, C6 1.508, H22 1.092, H23 1.092
C6: C5 1.508, O7 1.207, S8 1.779
O7: C6 1.207
S8: C6 1.779, C9 1.797
C9: S8 1.797, C10 1.507, H24 1.088, H25 1.087
C10: C9 1.507, F11 1.357, F12 1.358, H26 1.088
F11: C10 1.357
F12: C10 1.358

Double bond: C6=O7